Conformers of C#C[C@@]1(C(N)=O)CC[C@@](C#N)(OC(F)(F)F)CC1 (computed, gas phase, atoms numbered as in the SMILES, hydrogens last, ±0.4 kJ/mol)

conformer: shape | relative energy (kJ/mol)
1: C2-C3-C4-N5 0°; C3-C4-N5-H20 -180°; C8-C9-O12-C13 168°; C9-O12-C13-F14 164°; C2 on C3 axial; C4 on C3 equatorial; C10 on C9 axial; O12 on C9 equatorial | 0.0
2: C2-C3-C4-N5 -1°; C3-C4-N5-H20 180°; C8-C9-O12-C13 -156°; C9-O12-C13-F14 -164°; C2 on C3 axial; C4 on C3 equatorial; C10 on C9 axial; O12 on C9 equatorial | 3.0
3: C2-C3-C4-N5 0°; C3-C4-N5-H20 -179°; C8-C9-O12-C13 89°; C9-O12-C13-F14 -168°; C2 on C3 axial; C4 on C3 equatorial; C10 on C9 axial; O12 on C9 equatorial | 6.9
4: C2-C3-C4-N5 -180°; C3-C4-N5-H20 2°; C8-C9-O12-C13 -48°; C9-O12-C13-F14 78°; C2 on C3 axial; C4 on C3 equatorial; C10 on C9 axial; O12 on C9 equatorial | 18.5